Geometry (computed, isolated molecules, Å, at the energy minimum)

COCC(=O)O/N=C\CO, C5H9NO4:

19
C5H9NO4
C -2.534 0.202 -0.219
O 1.488 -1.405 0.517
H 4.400 1.116 0.481
N -1.322 0.501 0.042
H 3.373 -0.058 -0.366
O -0.550 -0.690 0.125
H -3.179 1.069 -0.297
C 3.413 0.943 0.063
H -1.554 -2.005 -1.257
H 0.959 1.575 -0.178
O -2.477 -1.868 -1.489
H -4.141 -1.126 -0.642
O 2.491 1.085 1.129
C 0.765 -0.459 0.457
H -2.967 -1.738 0.527
C 1.165 0.984 0.720
H 3.216 1.686 -0.715
C -3.081 -1.188 -0.412
H 0.535 1.378 1.514

Rotational constants (GHz): 3.431, 0.609, 0.554

C#C[C@@]1(N)CCCC[C@H]1C, C9H15N:

25
C9H15N
C 0.203 0.373 1.679
N 2.117 0.920 0.276
H 0.076 -3.135 -0.200
H -0.681 -2.070 0.973
H 1.654 -1.326 -0.854
H 0.481 2.859 -0.600
H 0.464 0.633 -1.680
H -0.624 -1.665 -2.050
H 2.762 0.496 0.933
H 2.002 1.880 0.578
C 1.105 -1.270 0.089
C -1.098 -1.541 -1.071
H -2.003 0.337 -1.643
H -0.713 0.629 3.739
C -0.172 -2.093 0.006
H -0.931 2.416 0.372
C 0.831 0.217 0.351
H -2.031 -2.106 -1.096
H 1.760 -1.651 0.876
H -1.949 0.063 0.090
C -1.382 -0.062 -0.838
C -0.101 0.764 -0.751
H -1.068 2.583 -1.379
C -0.417 2.242 -0.574
C -0.285 0.508 2.775

Rotational constants (GHz): 1.590, 1.280, 1.103